Geometry, computed (gas phase, Å, at the energy minimum):

C[Si](C)(C)[C@H](CC[C@H]1CCCCN1)[C@@H]1CSCN1, C14H30N2SSi:

48
C14H30N2SSi
C 3.6378 -0.5425 -1.9963
Si 1.8767 -0.9383 -1.4993
C 1.0160 -1.8888 -2.8634
C 1.9790 -2.0390 0.0099
C 0.8582 0.6192 -1.1194
C -0.3689 0.2605 -0.2497
C -0.1030 0.4115 1.2427
C -1.3069 0.0986 2.1187
C -1.7228 -1.3666 2.0599
C -2.8947 -1.6400 2.9973
C -2.5724 -1.1762 4.4128
C -2.1281 0.2766 4.3944
N -0.9811 0.4233 3.5054
C 0.4144 1.3691 -2.3762
C 1.5577 1.7528 -3.3317
S 0.9213 3.1018 -4.3667
C -0.5639 3.2958 -3.2707
N -0.2956 2.6058 -2.0381
H 4.2084 -1.4701 -2.0748
H 3.7151 -0.0254 -2.9513
H 4.1244 0.0760 -1.2395
H -0.0055 -2.1486 -2.5798
H 1.5469 -2.8200 -3.0683
H 0.9685 -1.3247 -3.7960
H 0.9984 -2.3275 0.3890
H 2.5145 -2.9531 -0.2556
H 2.5277 -1.5631 0.8235
H 1.4982 1.3077 -0.5484
H -1.1958 0.9187 -0.5230
H -0.6987 -0.7597 -0.4674
H 0.2004 1.4478 1.4301
H 0.7301 -0.2185 1.5605
H -2.1606 0.7045 1.7644
H -0.8620 -1.9747 2.3538
H -1.9925 -1.6377 1.0384
H -3.7730 -1.0971 2.6352
H -3.1513 -2.7001 2.9877
H -1.7654 -1.7854 4.8253
H -3.4422 -1.2895 5.0616
H -2.9770 0.9016 4.0733
H -1.8359 0.6026 5.3925
H -0.6334 1.3727 3.5516
H -0.2975 0.7506 -2.9338
H 2.4258 2.0965 -2.7683
H 1.8572 0.9233 -3.9688
H -1.4174 2.8432 -3.7699
H -0.7538 4.3516 -3.1037
H 0.3227 3.1749 -1.4679

Rotational constants (GHz): 0.508, 0.160, 0.134

C[Si](C)(C)[C@H](CC[C@@H]1CCCCN1)[C@H]1CSCN1, C14H30N2SSi:

48
C14H30N2SSi
C 0.3986 -0.7028 -3.2367
Si -0.8024 0.0101 -1.9892
C -0.4635 1.8506 -1.8128
C -2.5283 -0.1126 -2.7016
C -0.5791 -0.8399 -0.2930
C 0.8944 -1.1636 0.0195
C 1.8364 0.0327 0.1245
C 1.4135 1.0863 1.1380
C 2.4129 2.2415 1.1868
C 2.0073 3.2722 2.2354
C 1.8088 2.6028 3.5909
C 0.8302 1.4395 3.4665
N 1.2005 0.4640 2.4446
C -1.4042 -2.1194 -0.1275
C -2.8958 -1.8788 0.0991
S -3.7477 -3.3825 -0.4747
C -2.2005 -4.1137 -1.0898
N -1.3238 -2.9770 -1.3130
H 0.1554 -1.7423 -3.4561
H 0.3345 -0.1411 -4.1706
H 1.4335 -0.6567 -2.8961
H 0.5664 2.0867 -1.5470
H -1.1143 2.2955 -1.0569
H -0.6818 2.3472 -2.7608
H -2.5142 0.3227 -3.7037
H -3.2605 0.4488 -2.1190
H -2.8642 -1.1452 -2.7833
H -0.9283 -0.1453 0.4800
H 1.2900 -1.8430 -0.7420
H 0.9223 -1.7033 0.9689
H 2.8317 -0.3309 0.4032
H 1.9562 0.5172 -0.8468
H 0.4446 1.5011 0.8390
H 3.4010 1.8363 1.4313
H 2.4915 2.7066 0.2011
H 1.0688 3.7439 1.9283
H 2.7530 4.0652 2.3022
H 2.7686 2.2248 3.9559
H 1.4432 3.3207 4.3278
H 0.7230 0.9161 4.4165
H -0.1579 1.8278 3.2018
H 2.0592 0.0003 2.7257
H -1.0327 -2.6584 0.7592
H -3.0996 -1.7145 1.1544
H -3.2581 -1.0312 -0.4739
H -2.4013 -4.6420 -2.0190
H -1.8156 -4.8160 -0.3434
H -0.3716 -3.3004 -1.4435

Rotational constants (GHz): 0.548, 0.183, 0.160

CN(C)c1cccc(C(C)(C)C)c1, C12H19N:

32
C12H19N
C 0.0946 2.7832 -1.7065
N -0.2524 1.5429 -2.3681
C -1.1303 1.6744 -3.5115
C -0.4075 0.4106 -1.5726
C -1.0887 -0.7199 -2.0413
C -1.1832 -1.8532 -1.2434
C -0.6249 -1.8909 0.0242
C 0.0438 -0.7698 0.5253
C 0.6382 -0.8161 1.9303
C 1.3384 0.4850 2.3145
C 1.6639 -1.9519 2.0112
C -0.4821 -1.0733 2.9443
C 0.1378 0.3637 -0.2760
H -0.6285 3.0679 -0.9322
H 0.1364 3.5741 -2.4502
H 1.0787 2.7137 -1.2468
H -2.1917 1.6749 -3.2341
H -0.9027 2.6067 -4.0207
H -0.9628 0.8643 -4.2186
H -1.5411 -0.7290 -3.0199
H -1.7089 -2.7183 -1.6241
H -0.7192 -2.7864 0.6219
H 1.7470 0.3889 3.3209
H 0.6476 1.3286 2.3149
H 2.1639 0.7117 1.6392
H 2.4785 -1.7861 1.3058
H 1.2114 -2.9157 1.7831
H 2.0841 -2.0049 3.0170
H -1.2221 -0.2733 2.9090
H -0.9935 -2.0135 2.7429
H -0.0719 -1.1195 3.9544
H 0.6474 1.2310 0.1071

Rotational constants (GHz): 1.444, 0.495, 0.403

CS[C@](N)(O)C[C@H]1CO1, C5H11NO2S:

20
C5H11NO2S
C -0.1592 -1.2835 -2.3148
S 1.1581 -0.2009 -1.7341
C 1.0389 -0.4955 0.0738
N 2.0497 0.3781 0.6297
O 1.3630 -1.8196 0.3987
C -0.3725 -0.2883 0.6212
C -0.9142 1.0866 0.3791
C -1.7822 1.7431 1.3534
O -0.4082 2.1217 1.2363
H -0.0031 -1.4174 -3.3821
H -1.1449 -0.8528 -2.1537
H -0.0838 -2.2498 -1.8215
H 1.8286 1.3464 0.4308
H 2.0369 0.2768 1.6384
H 2.2796 -1.9420 0.1286
H -1.0418 -1.0325 0.1871
H -0.3288 -0.4769 1.6959
H -0.9937 1.3934 -0.6580
H -2.4900 2.4913 1.0219
H -2.0321 1.2220 2.2691

Rotational constants (GHz): 2.077, 0.963, 0.847

COC(=O)c1nnc(OC(=O)c2ccsn2)n1C(=O)OC, C10H8N4O6S:

29
C10H8N4O6S
C 0.7365 5.3211 0.4924
O -0.1556 4.2064 0.6342
C 0.4159 3.0261 0.4387
O 1.5616 2.8456 0.1137
C -0.5279 1.9174 0.7260
N -1.4207 1.9293 1.6748
N -1.9356 0.6489 1.7916
C -1.3095 -0.0786 0.9248
O -1.5668 -1.3706 0.6514
C -0.6437 -2.2544 1.1624
O 0.2438 -1.9265 1.8904
C -0.9012 -3.6379 0.7126
C -0.0931 -4.7221 1.1340
C -0.5497 -5.8798 0.5675
S -1.8970 -5.5213 -0.4051
N -1.8989 -3.9167 -0.1088
N -0.3997 0.6493 0.1988
C 0.3031 0.1827 -0.9403
O 0.6769 -0.9480 -1.0518
O 0.4188 1.1556 -1.8238
C 1.2378 0.8227 -2.9575
H 1.1508 5.3444 -0.5116
H 1.5446 5.2444 1.2146
H 0.1305 6.1981 0.6823
H 0.7496 -4.6267 1.7978
H -0.1632 -6.8792 0.6776
H 2.2384 0.5672 -2.6217
H 1.2519 1.7160 -3.5688
H 0.8024 -0.0134 -3.4961

Rotational constants (GHz): 0.730, 0.143, 0.130

C=C(C)[C@H]1C(=O)OC[C@@H]1C(=C)C, C10H14O2:

26
C10H14O2
C -1.4377 0.8866 -2.0834
C -0.9644 1.1889 -0.8731
C -1.7525 1.9877 0.1209
C 0.4010 0.7291 -0.4591
C 1.3500 1.8541 -0.0630
O 1.3783 2.9779 -0.4667
O 2.2281 1.3905 0.8629
C 1.9420 0.0164 1.1669
C 0.4809 -0.1870 0.7675
C 0.0813 -1.6195 0.5584
C -0.7132 -2.2282 1.4419
C 0.5916 -2.3281 -0.6624
H -2.4213 1.2077 -2.3963
H -0.8487 0.3217 -2.7933
H -1.1932 2.8721 0.4282
H -2.6977 2.3092 -0.3097
H -1.9711 1.4040 1.0167
H 0.8838 0.2301 -1.3057
H 2.1231 -0.1346 2.2266
H 2.6154 -0.6187 0.5891
H -0.1387 0.2375 1.5601
H -1.0965 -1.7031 2.3063
H -1.0015 -3.2628 1.3192
H 0.1426 -1.9112 -1.5654
H 1.6737 -2.2341 -0.7658
H 0.3446 -3.3861 -0.6207

Rotational constants (GHz): 1.162, 0.837, 0.616